Distorted molecules: calculated positions (Å) and forces (eV/Å, ±0.009); atoms in the order of the SMILES, hydrogens last

**COC[C@@H]1C[C@@H]1CF**

Energy above the relaxed shape: 1.74 eV

atom	x (Å)	y (Å)	z (Å)	Fx (eV/Å)	Fy (eV/Å)	Fz (eV/Å)
C1	0.15	-1.01	2.54	3.94	1.94	4.46
O2	-0.29	-0.11	1.62	-0.12	-1.65	-1.87
C3	-0.34	-0.91	0.41	-0.30	1.86	-0.52
C4	-1.01	-0.06	-0.62	-1.66	0.53	-1.11
C5	-0.53	-0.06	-2.08	1.46	-1.50	1.65
C6	-0.33	1.11	-1.24	3.18	-0.09	0.31
C7	1.06	1.45	-0.84	3.11	0.29	3.76
F8	1.93	1.94	-1.83	-1.04	0.68	-0.60
H9	1.22	-1.39	2.43	-1.44	0.05	-0.77
H10	0.34	-0.41	3.48	-0.14	-0.05	-0.68
H11	-0.46	-1.72	3.01	-1.50	-1.47	-0.72
H12	0.63	-1.27	0.08	0.43	0.62	0.08
H13	-0.84	-1.82	0.60	-1.20	-0.90	0.29
H14	-2.10	0.22	-0.55	1.16	-1.05	0.41
H15	-1.20	-0.10	-2.85	-1.87	0.24	-1.76
H16	0.36	-0.61	-2.29	0.43	-0.54	0.03
H17	-0.82	1.93	-1.57	-2.02	2.37	-0.21
H18	1.74	0.61	-0.50	-1.72	0.31	-0.01
H19	1.15	2.22	0.13	-0.69	-1.64	-2.76

**C=C(/C=C/[S@@](C)=O)[C@H]1CO1**

Energy above the relaxed shape: 0.28 eV

atom	x (Å)	y (Å)	z (Å)	Fx (eV/Å)	Fy (eV/Å)	Fz (eV/Å)
C1	-1.61	0.14	2.19	0.20	-0.04	-0.93
C2	-1.04	-0.04	0.96	-1.17	0.45	1.97
C3	0.37	0.17	0.81	0.84	-1.13	-2.89
C4	1.04	-0.11	-0.36	-1.53	0.42	1.29
S5	2.77	0.05	-0.40	0.78	-0.36	-0.28
C6	2.85	1.34	-1.65	-1.18	0.66	0.82
O7	3.23	0.65	0.87	-0.21	0.10	0.05
C8	-1.90	-0.39	-0.21	0.90	0.89	0.21
C9	-2.37	-1.72	-0.41	-0.68	-3.11	0.01
O10	-3.27	-0.71	0.07	0.31	0.32	-0.37
H11	-2.68	0.06	2.35	0.22	-0.12	-0.13
H12	-1.00	0.40	3.05	0.02	-0.04	-0.17
H13	0.97	0.47	1.63	0.32	0.40	0.84
H14	0.55	-0.52	-1.26	0.27	0.19	0.35
H15	2.36	1.02	-2.55	0.01	-0.30	-0.47
H16	2.30	2.21	-1.25	0.30	-0.32	-0.05
H17	3.88	1.58	-1.78	0.82	0.10	-0.26
H18	-1.70	0.20	-1.09	-0.36	0.22	-0.08
H19	-2.15	-2.51	0.36	-0.09	0.94	-0.79
H20	-2.60	-2.16	-1.41	0.23	0.72	0.89

**O=C(Cc1ccco1)c1ccccc1**

Energy above the relaxed shape: 1.73 eV

atom	x (Å)	y (Å)	z (Å)	Fx (eV/Å)	Fy (eV/Å)	Fz (eV/Å)
O1	2.38	1.23	1.07	-2.73	-0.35	-2.03
C2	1.29	1.07	0.44	3.66	0.39	1.95
C3	1.22	1.31	-1.05	1.70	1.32	0.09
C4	1.08	0.06	-1.80	-2.52	-0.79	-1.56
C5	1.71	-1.12	-1.86	-2.94	0.56	-1.65
C6	0.93	-1.97	-2.69	-2.32	-0.62	-2.05
C7	-0.26	-1.27	-3.15	7.60	0.36	4.93
O8	-0.07	-0.02	-2.57	-1.37	0.55	-0.39
C9	0.11	0.63	1.17	-2.81	0.34	-1.96
C10	0.13	0.35	2.49	6.02	0.60	2.27
C11	-0.91	0.03	3.27	-3.68	-1.09	2.06
C12	-2.21	-0.06	2.70	2.07	0.37	-1.19
C13	-2.25	0.25	1.30	-4.22	-1.14	1.77
C14	-1.18	0.60	0.57	2.12	0.09	-0.57
H15	0.37	1.99	-1.27	0.63	-0.28	-0.12
H16	2.23	1.76	-1.33	-1.57	-0.19	0.39
H17	2.54	-1.27	-1.35	3.40	-1.18	1.79
H18	1.21	-2.97	-3.05	-0.21	0.62	0.50
H19	-0.94	-1.45	-3.86	-2.29	-0.22	-1.98
H20	1.22	0.43	2.99	-2.58	-0.25	-1.10
H21	-0.80	-0.19	4.36	0.13	0.25	-1.15
H22	-3.06	-0.40	3.29	0.12	0.28	-0.35
H23	-3.28	0.16	0.80	1.64	0.23	0.64
H24	-1.34	0.76	-0.48	0.18	0.16	-0.28

**N[C@@H](O)CBr**

Energy above the relaxed shape: 0.10 eV

atom	x (Å)	y (Å)	z (Å)	Fx (eV/Å)	Fy (eV/Å)	Fz (eV/Å)
N1	-0.73	-1.11	-0.57	0.62	0.37	0.61
C2	0.15	0.03	-0.54	0.58	-0.15	-1.03
O3	-0.43	1.29	-0.85	1.06	-0.67	-1.36
C4	0.89	0.07	0.77	1.24	0.87	-0.18
Br5	-0.30	0.44	2.25	-0.09	-0.07	0.15
H6	-1.40	-1.04	0.18	-0.20	-0.06	0.09
H7	-1.21	-1.11	-1.44	-0.59	-0.12	-0.79
H8	0.91	-0.11	-1.35	-0.62	0.10	0.81
H9	-1.00	1.52	-0.15	-1.15	0.48	1.42
H10	1.41	-0.86	0.95	-0.15	-0.05	0.20
H11	1.63	0.91	0.76	-0.71	-0.71	0.06